## Vibrations of CC(=O)O[C@H]1NC(=O)[C@H]1B(O)O, C5H8BNO5, calculated (isolated molecules, harmonic)

Frequencies (harmonic, cm-1): 43, 55, 71, 83, 87, 135, 141, 201, 303, 363, 380, 416, 492, 523, 545, 572, 612, 624, 664, 686, 706, 802, 821, 923, 952, 996, 1017, 1027, 1047, 1075, 1086, 1112, 1163, 1194, 1230, 1277, 1300, 1387, 1392, 1394, 1419, 1459, 1480, 1487, 1797, 1843, 3068, 3084, 3134, 3143, 3185, 3627, 3762, 3850
Zero-point energy: 93.3 kcal/mol
Entropy at 298.15 K (vibrations below 60 cm^-1 counted as 60): 463.1 J/(mol K)
Rotational constants (GHz): 1.361, 0.697, 0.521